Tautomers (calculated, isolated molecules, 298.15 K, ±0.3 to 0.8 kcal/mol):

| tautomer A | tautomer B | ΔH (A to B) (kcal/mol) | ΔG (A to B) (kcal/mol) | B at equilibrium (%) |
| --- | --- | --- | --- | --- |
| CC1C(O)CCSCCC1CN=c1[nH]cc[nH]1 | CC1C(O)CCSCCC1CNc1ncc[nH]1 | -12.1 | -11.0 | >99 |
| C=C(O)OCNCC | CCNCOC(C)=O | -26.6 | -27.3 | >99 |
| OC(=CBr)NCC1CC1 | O=C(CBr)NCC1CC1 | -23.5 | -23.6 | >99 |
| OC(CBr)=NCC1CC1 | O=C(CBr)NCC1CC1 | -15.9 | -16.1 | >99 |
| CC(O)=NC=C(O)Br | CC(=O)NCC(=O)Br | -26.6 | -27.5 | >99 |
| C=C(O)NC=C(O)Br | CC(=O)NCC(=O)Br | -40.8 | -42.5 | >99 |
| C=C(O)NCC(=O)Br | CC(=O)NCC(=O)Br | -24.3 | -25.5 | >99 |
| CC(=O)NC=C(O)Br | CC(=O)NCC(=O)Br | -13.8 | -15.2 | >99 |
| C=C(C)CC(=O)CF | C=C(C)C=C(O)CF | 6.1 | 6.6 | <1 |
| C=C(C)CC(O)=CF | C=C(C)C=C(O)CF | -2.7 | -2.5 | 99 |
| CC(C)=CC(=O)CF | C=C(C)C=C(O)CF | 9.3 | 10.2 | <1 |
| CC(C)=CC(O)=CF | C=C(C)C=C(O)CF | -0.3 | 0.1 | 46 |
| OC1=CC(C(F)(F)F)CN1c1ccccc1 | O=C1CC(C(F)(F)F)CN1c1ccccc1 | -26.4 | -26.3 | >99 |
| N=C(O)c1csc(F)n1 | NC(=O)c1csc(F)n1 | -12.7 | -13.1 | >99 |
| C=CCC(O)=NCCl | C=CCC(=O)NCCl | -14.0 | -14.2 | >99 |
| C=CC=C(O)NCCl | C=CCC(=O)NCCl | -18.9 | -19.4 | >99 |
| CSc1ncc(C(=N)O)cn1 | CSc1ncc(C(N)=O)cn1 | -11.4 | -11.7 | >99 |
| CC(=CO)CCCl | CC(C=O)CCCl | -7.4 | -7.6 | >99 |
| CC(C)(CN=C(O)c1nnns1)c1cnccn1 | CC(C)(CNC(=O)c1nnns1)c1cnccn1 | -14.9 | -15.1 | >99 |